# Computed deprotonation enthalpies (gas phase, 298.15 K, ±0.5 kcal/mol)

## O=C(O)CCCC(Cl)OC(F)(F)F

ion formed	atom	deprotonation enthalpy (kcal/mol)
O=C([O-])CCCC(Cl)OC(F)(F)F	O	335.3
O=C(O)[CH-]CCC(Cl)OC(F)(F)F	C	357.1

## OCCB(O)O

ion formed	atom	deprotonation enthalpy (kcal/mol)
[O-]B(O)CCO	O	348.0